## Bonds broken and formed, calculated (gas phase, 298.15 K, bond dissociation enthalpies in kcal/mol, ±0.5 kcal/mol)

C=CCCCC(=O)O + OO (hydrogen peroxide) -> C=CCCC(O)C(=O)O + O (water): ΔH -64.1 kcal/mol
  broken: C-H in C=CCCCC(=O)O 94.4, O-O in OO (hydrogen peroxide) 50.1
  formed: C-O in C=CCCC(O)C(=O)O 90.0, H-O in O (water) 118.6